Hydrogenation of the C=O bond with [H][H] by substituent, computed (isolated molecules, 298.15 K, ±4 kJ/mol)

substituent: molecule, product, reaction enthalpy (kJ/mol)
- fluoro: O=C(CF)c1cccc(Cc2ccccc2)c1, OC(CF)c1cccc(Cc2ccccc2)c1, -74
- chloro: O=C(CCl)c1cccc(Cc2ccccc2)c1, OC(CCl)c1cccc(Cc2ccccc2)c1, -71
- methoxy: COCC(=O)c1cccc(Cc2ccccc2)c1, COCC(O)c1cccc(Cc2ccccc2)c1, -69
- bromo: O=C(CBr)c1cccc(Cc2ccccc2)c1, OC(CBr)c1cccc(Cc2ccccc2)c1, -66
- mercapto: O=C(CS)c1cccc(Cc2ccccc2)c1, OC(CS)c1cccc(Cc2ccccc2)c1, -65
- cyano: N#CCC(=O)c1cccc(Cc2ccccc2)c1, N#CCC(O)c1cccc(Cc2ccccc2)c1, -62
- amino: NCC(=O)c1cccc(Cc2ccccc2)c1, NCC(O)c1cccc(Cc2ccccc2)c1, -60
- ethynyl: C#CCC(=O)c1cccc(Cc2ccccc2)c1, C#CCC(O)c1cccc(Cc2ccccc2)c1, -59
- vinyl: C=CCC(=O)c1cccc(Cc2ccccc2)c1, C=CCC(O)c1cccc(Cc2ccccc2)c1, -58
- methylthio: CSCC(=O)c1cccc(Cc2ccccc2)c1, CSCC(O)c1cccc(Cc2ccccc2)c1, -57
- aminomethyl: NCCC(=O)c1cccc(Cc2ccccc2)c1, NCCC(O)c1cccc(Cc2ccccc2)c1, -56
- methyl: CCC(=O)c1cccc(Cc2ccccc2)c1, CCC(O)c1cccc(Cc2ccccc2)c1, -52
- hydroxy: O=C(CO)c1cccc(Cc2ccccc2)c1, OCC(O)c1cccc(Cc2ccccc2)c1, -52
- ethyl: CCCC(=O)c1cccc(Cc2ccccc2)c1, CCCC(O)c1cccc(Cc2ccccc2)c1, -50
- H: CC(=O)c1cccc(Cc2ccccc2)c1, CC(O)c1cccc(Cc2ccccc2)c1, -50
- hydroxymethyl: O=C(CCO)c1cccc(Cc2ccccc2)c1, OCCC(O)c1cccc(Cc2ccccc2)c1, -46